Conformers (calculated, gas phase, atoms numbered as in the SMILES, hydrogens last, machine-learned potential, ±0.1 kcal/mol):

**C[C@H](B(O)O)[C@](C)(CBr)COC(=O)c1ccc2nncnc2c1**

conformer	shape	energy above the lowest (kcal/mol)
1	C1-C2-B3-O4 101°; C2-B3-O4-H28 13°; C2-B3-O5-H29 174°; C1-C2-C6-C7 -48°; C2-C6-C8-Br9 -59°	0.00
2	C1-C2-B3-O4 -12°; C2-B3-O4-H28 178°; C2-B3-O5-H29 -174°; C1-C2-C6-C7 -50°; C2-C6-C8-Br9 64°	0.34
3	C1-C2-B3-O4 101°; C2-B3-O4-H28 13°; C2-B3-O5-H29 174°; C1-C2-C6-C7 -48°; C2-C6-C8-Br9 -60°	0.34
4	C1-C2-B3-O4 -64°; C2-B3-O4-H28 178°; C2-B3-O5-H29 -178°; C1-C2-C6-C7 172°; C2-C6-C8-Br9 175°	2.07
5	C1-C2-B3-O4 -52°; C2-B3-O4-H28 -179°; C2-B3-O5-H29 -179°; C1-C2-C6-C7 -68°; C2-C6-C8-Br9 163°	3.61

**C[C@H](B(O)O)[C@@](C)(CBr)COC(=O)c1ccc2nncnc2c1**

conformer	shape	energy above the lowest (kcal/mol)
1	C1-C2-B3-O4 123°; C2-B3-O4-H28 5°; C2-B3-O5-H29 177°; C1-C2-C6-C7 -64°; C2-C6-C8-Br9 174°	0.00
2	C1-C2-B3-O4 -21°; C2-B3-O4-H28 178°; C2-B3-O5-H29 -177°; C1-C2-C6-C7 -167°; C2-C6-C8-Br9 -58°	3.56
3	C1-C2-B3-O4 105°; C2-B3-O4-H28 -176°; C2-B3-O5-H29 176°; C1-C2-C6-C7 68°; C2-C6-C8-Br9 -66°	5.18
4	C1-C2-B3-O4 -57°; C2-B3-O4-H28 179°; C2-B3-O5-H29 179°; C1-C2-C6-C7 -72°; C2-C6-C8-Br9 -85°	6.41
5	C1-C2-B3-O4 99°; C2-B3-O4-H28 -174°; C2-B3-O5-H29 175°; C1-C2-C6-C7 73°; C2-C6-C8-Br9 -61°	7.84

**COC(=O)c1nc(O)cc(C2CC2)n1**

conformer	shape	energy above the lowest (kcal/mol)
1	C1-O2-C3-O4 0°; O2-C3-C5-N6 -172°; N6-C7-O8-H18 0°; C9-C10-C11-C12 -145°	0.00
2	C1-O2-C3-O4 0°; O2-C3-C5-N6 -5°; N6-C7-O8-H18 0°; C9-C10-C11-C12 -146°	0.14
3	C1-O2-C3-O4 0°; O2-C3-C5-N6 0°; N6-C7-O8-H18 0°; C9-C10-C11-C12 35°	2.44
4	C1-O2-C3-O4 0°; O2-C3-C5-N6 -10°; N6-C7-O8-H18 -180°; C9-C10-C11-C12 -146°	5.15
5	C1-O2-C3-O4 0°; O2-C3-C5-N6 -1°; N6-C7-O8-H18 -180°; C9-C10-C11-C12 35°	7.64